Conformers, calculated (isolated molecules, atoms numbered as in the SMILES, hydrogens last, ±0.4 kJ/mol)

NN[C@]12CC[C@@H](C[N+](=O)[O-])O[C@@H]1CCSC2

conformer	shape	relative energy (kJ/mol)
1	H17-N1-N2-C3 -90°; N1-N2-C3-C4 -71°; C5-C6-C7-N8 54°; C6-C7-N8-O9 -84°	0.00
2	H17-N1-N2-C3 78°; N1-N2-C3-C4 65°; C5-C6-C7-N8 -64°; C6-C7-N8-O9 -71°; N2 on C3 axial; C16 on C3 equatorial; C7 on C6 axial; C13 on C12 equatorial; N2 on C3 axial; C4 on C3 equatorial; O11 on C12 equatorial	3.31
3	H17-N1-N2-C3 23°; N1-N2-C3-C4 70°; C5-C6-C7-N8 -56°; C6-C7-N8-O9 -67°; hydrogen bond N1-H···O11 2.13 Å	7.52
4	H17-N1-N2-C3 -95°; N1-N2-C3-C4 78°; C5-C6-C7-N8 40°; C6-C7-N8-O9 96°; N2 on C3 axial; C16 on C3 equatorial; C7 on C6 axial; C13 on C12 equatorial; N2 on C3 axial; C4 on C3 equatorial; O11 on C12 equatorial; hydrogen bond N1-H···O11 2.13 Å	8.67
5	H17-N1-N2-C3 -152°; N1-N2-C3-C4 -51°; C5-C6-C7-N8 -61°; C6-C7-N8-O9 109°	12.50

CC(=O)Nc1cccc(CCc2ccccc2)c1

conformer	shape	relative energy (kJ/mol)
1	C1-C2-N4-C5 -178°; C2-N4-C5-C6 -6°; C8-C9-C10-C11 -89°; C9-C10-C11-C12 -63°; C10-C11-C12-C13 -81°	0.00
2	C1-C2-N4-C5 179°; C2-N4-C5-C6 175°; C8-C9-C10-C11 -95°; C9-C10-C11-C12 64°; C10-C11-C12-C13 -93°	1.79
3	C1-C2-N4-C5 -176°; C2-N4-C5-C6 170°; C8-C9-C10-C11 -97°; C9-C10-C11-C12 64°; C10-C11-C12-C13 -95°	1.85
4	C1-C2-N4-C5 178°; C2-N4-C5-C6 5°; C8-C9-C10-C11 -94°; C9-C10-C11-C12 63°; C10-C11-C12-C13 -93°	3.62
5	C1-C2-N4-C5 -175°; C2-N4-C5-C6 173°; C8-C9-C10-C11 -98°; C9-C10-C11-C12 -180°; C10-C11-C12-C13 85°	4.71

C#Cc1c(C(F)(F)C(C)C)nnn1C

conformer	shape	relative energy (kJ/mol)
1	C3-C4-C5-F6 -26°; C4-C5-C8-C9 -175°	0.00
2	C3-C4-C5-F6 -138°; C4-C5-C8-C9 66°	2.73
3	C3-C4-C5-F6 -58°; C4-C5-C8-C9 64°	3.64
4	C3-C4-C5-F6 -42°; C4-C5-C8-C9 -177°	5.53